**Bond dissociation enthalpies, calculated (gas phase, 298.15 K, some bonds left out, from a machine-learned potential, ±2 kJ/mol)**

C#CCC(O)CON=O

bond: radicals formed, bond dissociation enthalpy (kJ/mol)
N-O: C#CCC(O)C[O] + [N]=O, 172
C-O: C#CCC([CH2])O + [O]N=O, 253
C-C: C#C[CH2] + O=NOC[CH]O, 319
C-C: C#CC[CH]O + [CH2]ON=O, 357
C-H: C#C[CH]C(O)CON=O + [H], 378
C-H: C#CC[C](O)CON=O + [H], 399
C-O: C#CC[CH]CON=O + [OH], 409
O-H: C#CCC([O])CON=O + [H], 455
C-C: [C]#C + [CH2]C(O)CON=O, 527
C-H: [C]#CCC(O)CON=O + [H], 558

C#CCC(O)COS(C)(=O)=O

C-C: C#C[CH2] + CS(=O)(=O)OC[CH]O, 307
C-S: C#CCC(O)CO[S](=O)=O + [CH3], 335
O-S: C#CCC(O)C[O] + C[S](=O)=O, 344
C-C: C#CC[CH]O + [CH2]OS(C)(=O)=O, 374
C-O: C#CCC([CH2])O + CS([O])(=O)=O, 376
C-H: C#C[CH]C(O)COS(C)(=O)=O + [H], 378
C-H: C#CC[C](O)COS(C)(=O)=O + [H], 388
C-O: C#CC[CH]COS(C)(=O)=O + [OH], 409
C-H: C#CCC(O)[CH]OS(C)(=O)=O + [H], 425
C-H: C#CCC(O)COS([CH2])(=O)=O + [H], 442
O-H: C#CCC([O])COS(C)(=O)=O + [H], 462
C-C: [C]#C + [CH2]C(O)COS(C)(=O)=O, 529
C-H: [C]#CCC(O)COS(C)(=O)=O + [H], 558

C#CCC(O)Cc1ccccc1

C-C: C#CC[CH]O + [CH2]c1ccccc1, 320
C-C: C#C[CH2] + O[CH]Cc1ccccc1, 322
C-H: C#CCC(O)[CH]c1ccccc1 + [H], 377
C-H: C#C[CH]C(O)Cc1ccccc1 + [H], 379
C-H: C#CC[C](O)Cc1ccccc1 + [H], 397
C-O: C#CC[CH]Cc1ccccc1 + [OH], 410
C-C: C#CCC([CH2])O + [c]1ccccc1, 437
O-H: C#CCC([O])Cc1ccccc1 + [H], 448
C-H: C#CCC(O)Cc1[c]cccc1 + [H], 471
C-H: C#CCC(O)Cc1c[c]ccc1 + [H], 471
C-H: C#CCC(O)Cc1cc[c]cc1 + [H], 472
C-C: [C]#C + [CH2]C(O)Cc1ccccc1, 530
C-H: [C]#CCC(O)Cc1ccccc1 + [H], 556

C=CCC(O)CBr

C-C: [CH2]C=C + O[CH]CBr, 290
C-Br: [CH2]C(O)CC=C + [Br], 302
C-H: C=C[CH]C(O)CBr + [H], 362
C-C: C=CC[CH]O + [CH2]Br, 364
C-H: C=CC[C](O)CBr + [H], 380
C-O: C=CC[CH]CBr + [OH], 391
C-H: C=CCC(O)[CH]Br + [H], 419
C-C: [CH]=C + [CH2]C(O)CBr, 424
O-H: C=CCC([O])CBr + [H], 450
C-H: C=[C]CC(O)CBr + [H], 452
C-H: [CH]=CCC(O)CBr + [H], 468